# Calculated bond dissociation enthalpies of CO[SiH2]CF (isolated molecules, 298.15 K, from a machine-learned potential, ±0.4 kcal/mol)

| bond | radicals formed | bond dissociation enthalpy (kcal/mol) |
| --- | --- | --- |
| O-Si | methoxy radical (C[O]) + FC[SiH2] | 114.7 |
| C-F | [CH2][SiH2]OC + fluorine atom ([F]) | 104.0 |
| C-H | [CH2]O[SiH2]CF + hydrogen atom ([H]) | 97.4 |
| C-O | methyl radical ([CH3]) + [O][SiH2]CF | 95.0 |
| C-H | CO[SiH2][CH]F + hydrogen atom ([H]) | 94.4 |
| Si-H | CO[SiH]CF + hydrogen atom ([H]) | 93.7 |
| C-Si | CO[SiH2] + [CH2]F | 85.2 |